Computed acidities (gas phase, 298.15 K, ±2 kJ/mol):

ONc1ccncc1:

ion formed: atom; deprotonation enthalpy (kJ/mol)
O[N-]c1ccncc1: N; 1450
[O-]Nc1ccncc1: O; 1469

CC(=O)NCC(C)OC(=O)CB(O)O:

CC(=O)NCC(C)OC(=O)CB([O-])O: O; 1389
CC(=O)[N-]CC(C)OC(=O)CB(O)O: N; 1430
CC(=O)NCC(C)OC(=O)[CH-]B(O)O: C; 1433
[CH2-]C(=O)NCC(C)OC(=O)CB(O)O: C; 1535

O=CC1CC(C(=O)O)CCC1C(F)(F)F:

O=CC1CC(C(=O)[O-])CCC1C(F)(F)F: O; 1395
O=C[C-]1CC(C(=O)O)CCC1C(F)(F)F: C; 1456
O=CC1C[C-](C(=O)O)CCC1C(F)(F)F: C; 1491

Sc1ncccc1Br:

[S-]c1ncccc1Br: S; 1405

COC(=O)c1cc(C(=O)Nc2cccnn2)cnn1:

COC(=O)c1cc(C(=O)[N-]c2cccnn2)cnn1: N; 1371

COC1CC(N)OC1=O:

CO[C-]1CC(N)OC1=O: C; 1543

Cc1ccc(-c2ccc(CO)o2)cc1:

Cc1ccc(-c2ccc(C[O-])o2)cc1: O; 1538

COC(=O)c1nc(O)cc(C2CC2)n1:

COC(=O)c1nc([O-])cc(C2CC2)n1: O; 1399

NC(O)([SiH3])CO:

NC([O-])([SiH3])CO: O; 1471
NC(O)([SiH3])C[O-]: O; 1487
[NH-]C(O)([SiH3])CO: N; 1524

O=CCC=CCO:

O=C[CH-]C=CCO: C; 1436
O=CCC=CC[O-]: O; 1542